A distorted molecule, calculated positions (Å) and forces (eV/Å, ±0.009). Atoms in the order of the SMILES, hydrogens last

**COc1ccc(/C(C[SiH3])=N/O)cc1**

Energy above the relaxed shape: 8.274 eV

{"atoms": ["C", "O", "C", "C", "C", "C", "C", "C", "Si", "N", "O", "C", "C", "H", "H", "H", "H", "H", "H", "H", "H", "H", "H", "H", "H", "H"],
 "positions": [[-1.785, 4.117, -0.87], [-1.209, 3.219, -1.68], [-0.752, 2.055, -1.327], [-0.208, 1.104, -2.142], [0.397, -0.076, -1.797], [0.104, -0.551, -0.381], [0.541, -1.859, -0.129], [0.147, -2.589, 1.095], [1.158, -2.072, 2.629], [1.419, -2.324, -0.844], [1.849, -3.668, -0.274], [-0.554, 0.505, 0.254], [-1.075, 1.626, 0.23], [-2.711, 3.737, -0.551], [-1.921, 5.04, -1.412], [-1.144, 4.43, 0.08], [0.008, 1.535, -3.046], [0.851, -0.719, -2.515], [-0.756, -2.174, 1.424], [0.129, -3.47, 1.082], [1.211, -0.682, 3.087], [0.711, -3.002, 3.796], [2.549, -2.686, 2.315], [2.535, -3.833, -1.023], [-0.698, -0.013, 1.402], [-1.268, 2.167, 0.826]],
 "forces": [[1.168, 2.134, 3.182], [1.704, -0.028, -4.213], [-2.546, -1.051, 6.931], [0.702, 1.472, -0.022], [-1.828, -1.565, 3.973], [0.356, 4.8, -7.64], [-1.804, -0.548, 4.736], [0.464, 13.744, 1.545], [1.587, -2.73, 0.313], [3.696, -3.279, -2.226], [1.505, 1.292, -3.421], [2.143, -12.141, 9.048], [4.316, -4.588, -20.9], [-1.396, -0.271, 0.753], [-0.111, 0.064, -0.309], [-1.04, -0.92, -1.74], [0.336, 0.511, -2.677], [0.369, -0.099, -0.337], [-2.006, 0.204, 0.18], [-0.146, -12.815, -0.544], [-0.155, 0.168, -0.238], [0.008, 0.936, -0.821], [-0.772, 0.939, 0.379], [-1.697, 0.043, 2.171], [0.184, 1.453, -2.015], [-5.035, 12.274, 13.893]]}